## Bonds broken and formed, computed (isolated molecules, 298.15 K, bond dissociation enthalpies in kJ/mol, ±2 kJ/mol)

NC(C(=O)OCCl)C1CC1 + C (methane) → CCl (chloromethane) + COC(=O)C(N)C1CC1
Broken: Cl-C in NC(C(=O)OCCl)C1CC1 343.7, C-H in C (methane) 438.0
Formed: Cl-C in CCl (chloromethane) 349.7, C-H in COC(=O)C(N)C1CC1 416.2
ΔH = 781.7 - 765.9 = 15.8 kJ/mol

NC(C(=O)OCCl)c1ccccc1 + N (ammonia) → NC(Cl)OC(=O)C(N)c1ccccc1 + [H][H] (hydrogen)
Broken: C-H in NC(C(=O)OCCl)c1ccccc1 413.1, N-H in N (ammonia) 448.6
Formed: C-N in NC(Cl)OC(=O)C(N)c1ccccc1 386.2, H-H in [H][H] (hydrogen) 435.4
ΔH = 861.7 - 821.6 = 40.1 kJ/mol

NC(C(=O)OCF)C1CC1 + C (methane) → CC(=O)C(N)C1CC1 + OCF
Broken: C-O in NC(C(=O)OCF)C1CC1 394.3, C-H in C (methane) 438.0
Formed: C-C in CC(=O)C(N)C1CC1 354.0, O-H in OCF 435.8
ΔH = 832.3 - 789.8 = 42.5 kJ/mol

NC(C(=O)OCO)C1CC1 + ClCl (chlorine) → ClC1CC1 (chlorocyclopropane) + NC(Cl)C(=O)OCO
Broken: C-C in NC(C(=O)OCO)C1CC1 329.7, Cl-Cl in ClCl (chlorine) 242.0
Formed: C-Cl in ClC1CC1 (chlorocyclopropane) 383.8, C-Cl in NC(Cl)C(=O)OCO 274.7
ΔH = 571.7 - 658.5 = -86.8 kJ/mol

NC(C(=O)OCS)[N+](=O)[O-] + Br (hydrogen bromide) → NBr + O=C(C[N+](=O)[O-])OCS
Broken: N-C in NC(C(=O)OCS)[N+](=O)[O-] 377.6, Br-H in Br (hydrogen bromide) 364.7
Formed: N-Br in NBr 217.8, C-H in O=C(C[N+](=O)[O-])OCS 415.7
ΔH = 742.3 - 633.5 = 108.8 kJ/mol

NC(C(=O)OC[N+](=O)[O-])c1ccccc1 + C (methane) → COC[N+](=O)[O-] + NC(C=O)c1ccccc1
Broken: O-C in NC(C(=O)OC[N+](=O)[O-])c1ccccc1 414.1, C-H in C (methane) 438.0
Formed: O-C in COC[N+](=O)[O-] 348.8, C-H in NC(C=O)c1ccccc1 379.2
ΔH = 852.1 - 728.0 = 124.1 kJ/mol